# Bonds broken and formed (calculated, gas phase, 298.15 K, bond dissociation enthalpies in kcal/mol, ±0.5 kcal/mol)

CCCC(C)CCO + N → CC(N)CCO + CCC; broken C-C in CCCC(C)CCO 86.4, N-H in N 107.2; formed C-N in CC(N)CCO 88.7, C-H in CCC 101.4; ΔH 193.6 - 190.1 = 3.5 kcal/mol

CCCC(C)CCl + CCl → CCCCC(C)CCl + Cl; broken C-H in CCCC(C)CCl 101.6, C-Cl in CCl 83.6; formed C-C in CCCCC(C)CCl 89.6, H-Cl in Cl 103.0; ΔH 185.2 - 192.6 = -7.4 kcal/mol

CCCC(C)CN(C)C + OO → CC(CCO)CN(C)C + CO; broken C-C in CCCC(C)CN(C)C 88.7, O-O in OO 50.1; formed C-O in CC(CCO)CN(C)C 97.3, C-O in CO 91.8; ΔH 138.8 - 189.1 = -50.3 kcal/mol